Conformers (computed, isolated molecules, atoms numbered as in the SMILES, hydrogens last, ±0.4 kJ/mol)

**ClC/C=C\C=C\Oc1ccccc1**

conformer: shape | relative energy (kJ/mol)
1: Cl1-C2-C3-C4 111°; C3-C4-C5-C6 179°; C5-C6-O7-C8 -154°; C6-O7-C8-C9 30° | 0.00
2: Cl1-C2-C3-C4 104°; C3-C4-C5-C6 -179°; C5-C6-O7-C8 156°; C6-O7-C8-C9 -32° | 0.31
3: Cl1-C2-C3-C4 104°; C3-C4-C5-C6 -179°; C5-C6-O7-C8 -4°; C6-O7-C8-C9 103° | 0.87
4: Cl1-C2-C3-C4 -109°; C3-C4-C5-C6 -179°; C5-C6-O7-C8 0°; C6-O7-C8-C9 94° | 0.88

**CCC[C@@H](CN)c1ccc([N+](=O)[O-])cc1**

1: C1-C2-C3-C4 -178°; C2-C3-C4-C5 174°; C3-C4-C5-N6 -177°; C4-C5-N6-H26 -58°; C3-C4-C7-C8 117° | 0.00
2: C1-C2-C3-C4 -62°; C2-C3-C4-C5 178°; C3-C4-C5-N6 -177°; C4-C5-N6-H26 -58°; C3-C4-C7-C8 120° | 1.12
3: C1-C2-C3-C4 -179°; C2-C3-C4-C5 174°; C3-C4-C5-N6 -64°; C4-C5-N6-H26 170°; C3-C4-C7-C8 121° | 2.65
4: C1-C2-C3-C4 57°; C2-C3-C4-C5 60°; C3-C4-C5-N6 -177°; C4-C5-N6-H26 175°; C3-C4-C7-C8 118° | 3.59
5: C1-C2-C3-C4 -179°; C2-C3-C4-C5 171°; C3-C4-C5-N6 55°; C4-C5-N6-H26 164°; C3-C4-C7-C8 120° | 3.72

**CC(=O)Oc1cccc([N+](=O)[O-])n1**

1: C1-C2-O4-C5 177°; C2-O4-C5-C6 57°; C8-C9-N10-O11 1° | 0.00
2: C1-C2-O4-C5 -31°; C2-O4-C5-C6 154°; C8-C9-N10-O11 -171° | 10.60

19
CC(=O)Oc1cccc([N+](=O)[O-])n1 conformer 1, 0.00 kJ/mol
C 3.2527 -1.0940 -1.4465
C 2.3047 -0.3415 -0.5700
O 2.5808 0.2943 0.4055
O 1.0226 -0.4968 -1.0315
C 0.0007 0.0711 -0.3039
C -0.0219 1.4357 -0.0245
C -1.1202 1.9297 0.6571
C -2.1469 1.0646 1.0267
C -1.9836 -0.2596 0.6744
N -3.0454 -1.2339 1.0436
O -4.0135 -0.7756 1.6372
O -2.8849 -2.3972 0.7401
N -0.9520 -0.7710 0.0326
H 4.2702 -0.8639 -1.1544
H 3.0648 -2.1598 -1.3313
H 3.0821 -0.8393 -2.4894
H 0.7966 2.0690 -0.3243
H -1.1812 2.9798 0.9009
H -3.0256 1.3885 1.5576

19
CC(=O)Oc1cccc([N+](=O)[O-])n1 conformer 2, 10.60 kJ/mol
C -1.5337 -2.1860 -0.2248
C -1.2188 -1.7522 -1.6249
O -1.8212 -2.0781 -2.5976
O -0.0682 -0.9837 -1.8246
C 0.4062 -0.1336 -0.8830
C 1.7745 0.1536 -0.9204
C 2.2633 1.0758 -0.0164
C 1.3948 1.6740 0.8988
C 0.0763 1.2841 0.8241
N -0.8998 1.8563 1.7876
O -2.0145 1.3741 1.8199
O -0.4950 2.7715 2.4908
N -0.4352 0.4226 -0.0357
H -2.1369 -1.4252 0.2638
H -2.0944 -3.1123 -0.2928
H -0.6309 -2.3291 0.3640
H 2.4040 -0.3388 -1.6450
H 3.3129 1.3300 -0.0123
H 1.7166 2.3971 1.6285

**CC(=O)Nc1cccc2cc(CO)[nH]c12**

1: C1-C2-N4-C5 -176°; C2-N4-C5-C6 154°; C10-C11-C12-O13 124°; C11-C12-O13-H26 -53°; hydrogen bond N14-H···O3 1.90 Å | 0.00
2: C1-C2-N4-C5 177°; C2-N4-C5-C6 -153°; C10-C11-C12-O13 20°; C11-C12-O13-H26 52°; hydrogen bond N14-H···O3 1.87 Å | 3.34
3: C1-C2-N4-C5 5°; C2-N4-C5-C6 98°; C10-C11-C12-O13 -133°; C11-C12-O13-H26 62° | 14.88
4: C1-C2-N4-C5 -179°; C2-N4-C5-C6 25°; C10-C11-C12-O13 -131°; C11-C12-O13-H26 63° | 17.79
5: C1-C2-N4-C5 178°; C2-N4-C5-C6 4°; C10-C11-C12-O13 -180°; C11-C12-O13-H26 178° | 26.23

**CC(=O)[C@@H]1[C@@H](Br)CCC[C@H]1C(=O)c1cccc2nnoc12**

1: C1-C2-C4-C5 -113°; C9-C10-C11-O12 103°; C10-C11-C13-C14 178°; C2 on C4 equatorial; Br6 on C5 equatorial; C11 on C10 equatorial | 0.00
2: C1-C2-C4-C5 -115°; C9-C10-C11-O12 78°; C10-C11-C13-C14 -36°; C2 on C4 equatorial; Br6 on C5 equatorial; C11 on C10 equatorial | 12.40
3: C1-C2-C4-C5 42°; C9-C10-C11-O12 39°; C10-C11-C13-C14 -156°; C2 on C4 equatorial; Br6 on C5 equatorial; C11 on C10 equatorial | 15.77
4: C1-C2-C4-C5 26°; C9-C10-C11-O12 47°; C10-C11-C13-C14 171°; C2 on C4 equatorial; Br6 on C5 equatorial; C11 on C10 equatorial | 16.44

**CC(=O)[C@@H]1[C@@H](C(=O)c2cccc3nnoc23)CCC[C@@H]1Br**

1: C1-C2-C4-C5 178°; C4-C5-C6-O7 37°; C5-C6-C8-C9 170°; C2 on C4 equatorial; C6 on C5 equatorial; Br21 on C20 axial | 0.00
2: C1-C2-C4-C5 14°; C4-C5-C6-O7 22°; C5-C6-C8-C9 -177°; C2 on C4 equatorial; C6 on C5 equatorial; Br21 on C20 axial | 9.58
3: C1-C2-C4-C5 180°; C4-C5-C6-O7 37°; C5-C6-C8-C9 3°; C2 on C4 equatorial; C6 on C5 equatorial; Br21 on C20 axial | 11.25
4: C1-C2-C4-C5 174°; C4-C5-C6-O7 -149°; C5-C6-C8-C9 -145°; C2 on C4 equatorial; C6 on C5 equatorial; Br21 on C20 axial | 17.55